Conformers (calculated, gas phase, atoms numbered as in the SMILES, hydrogens last, from a machine-learned potential, ±0.4 kJ/mol):

COCOc1cccc(CN)c1:

conformer	shape	ΔE (kJ/mol)
1	C1-O2-C3-O4 64°; O2-C3-O4-C5 73°; C3-O4-C5-C6 170°; C8-C9-C10-N11 91°; C9-C10-N11-H23 -56°	0.00
2	C1-O2-C3-O4 -64°; O2-C3-O4-C5 -74°; C3-O4-C5-C6 12°; C8-C9-C10-N11 89°; C9-C10-N11-H23 58°	0.45
3	C1-O2-C3-O4 64°; O2-C3-O4-C5 74°; C3-O4-C5-C6 -11°; C8-C9-C10-N11 89°; C9-C10-N11-H23 57°	0.46
4	C1-O2-C3-O4 -64°; O2-C3-O4-C5 -74°; C3-O4-C5-C6 -169°; C8-C9-C10-N11 89°; C9-C10-N11-H23 -57°	0.46
5	C1-O2-C3-O4 -65°; O2-C3-O4-C5 -74°; C3-O4-C5-C6 11°; C8-C9-C10-N11 147°; C9-C10-N11-H23 176°	1.08

COc1nnn(C(=O)[Si](C)(C)C)n1:

conformer	shape	ΔE (kJ/mol)
1	C1-O2-C3-N4 -180°; N5-N6-C7-O8 -180°; N6-C7-Si9-C10 -180°	0.00
2	C1-O2-C3-N4 0°; N5-N6-C7-O8 -180°; N6-C7-Si9-C10 180°	4.39
3	C1-O2-C3-N4 0°; N5-N6-C7-O8 0°; N6-C7-Si9-C10 62°	6.67
4	C1-O2-C3-N4 180°; N5-N6-C7-O8 0°; N6-C7-Si9-C10 61°	7.52

COC[C@@H]1C(=O)NC(=O)[C@@H]1C#N:

conformer	shape	ΔE (kJ/mol)
1	C1-O2-C3-C4 166°; O2-C3-C4-C5 59°	0.00
2	C1-O2-C3-C4 -170°; O2-C3-C4-C5 -176°	6.48
3	C1-O2-C3-C4 83°; O2-C3-C4-C5 -174°	17.65
4	C1-O2-C3-C4 -180°; O2-C3-C4-C5 -63°	20.55
5	C1-O2-C3-C4 174°; O2-C3-C4-C5 -82°	20.82

COC[C@@H]1C(=O)NC(=O)[C@H]1C#N:

conformer	shape	ΔE (kJ/mol)
1	C1-O2-C3-C4 -176°; O2-C3-C4-C5 65°	0.00
2	C1-O2-C3-C4 180°; O2-C3-C4-C5 179°	8.68
3	C1-O2-C3-C4 179°; O2-C3-C4-C5 178°	8.75
4	C1-O2-C3-C4 72°; O2-C3-C4-C5 170°	9.77
5	C1-O2-C3-C4 173°; O2-C3-C4-C5 -81°	20.55

C#C[C@@H](O)C(=O)OCNC(C)=O:

conformer	shape	ΔE (kJ/mol)
1	C2-C3-O4-H15 93°; C2-C3-C5-O6 -104°; C3-C5-O7-C8 -176°; C5-O7-C8-N9 67°; O7-C8-N9-C10 88°; hydrogen bond O4-H···O6 2.15 Å	0.00
2	C2-C3-O4-H15 65°; C2-C3-C5-O6 99°; C3-C5-O7-C8 180°; C5-O7-C8-N9 69°; O7-C8-N9-C10 88°	6.49
3	C2-C3-O4-H15 96°; C2-C3-C5-O6 -107°; C3-C5-O7-C8 -176°; C5-O7-C8-N9 178°; O7-C8-N9-C10 -87°; hydrogen bond O4-H···O6 2.13 Å	10.99
4	C2-C3-O4-H15 97°; C2-C3-C5-O6 -108°; C3-C5-O7-C8 -173°; C5-O7-C8-N9 175°; O7-C8-N9-C10 -72°; hydrogen bond O4-H···O6 2.13 Å	13.77
5	C2-C3-O4-H15 161°; C2-C3-C5-O6 36°; C3-C5-O7-C8 -177°; C5-O7-C8-N9 68°; O7-C8-N9-C10 87°	14.07

N#Cc1cc(/N=N/[C@@H]2C[C@H]3CCCN[C@@H]3C2)ccn1:

conformer	shape	ΔE (kJ/mol)
1	C4-C5-N6-N7 -13°; N6-N7-C8-C9 -128°; C9 on C10 equatorial; C16 on C15 equatorial	0.00
2	C4-C5-N6-N7 170°; N6-N7-C8-C9 -130°; C9 on C10 equatorial; C16 on C15 equatorial	0.41
3	C4-C5-N6-N7 -158°; N6-N7-C8-C9 -126°; C9 on C10 equatorial; C16 on C15 equatorial	0.44
4	C4-C5-N6-N7 -163°; N6-N7-C8-C9 -127°; C9 on C10 equatorial; C16 on C15 equatorial	3.79